Torsional profiles (computed, isolated molecules, the rest relaxed at each angle, atoms numbered as in the SMILES, hydrogens last, ±0.4 kJ/mol)

FCC[SiH3]:

{"f1_c2_c3_si4_angle_degrees": 0, "energy_kj_per_mol": 10.3}
{"f1_c2_c3_si4_angle_degrees": 15, "energy_kj_per_mol": 8.7}
{"f1_c2_c3_si4_angle_degrees": 30, "energy_kj_per_mol": 5.4}
{"f1_c2_c3_si4_angle_degrees": 45, "energy_kj_per_mol": 2.8}
{"f1_c2_c3_si4_angle_degrees": 60, "energy_kj_per_mol": 2.7}
{"f1_c2_c3_si4_angle_degrees": 75, "energy_kj_per_mol": 5.3}
{"f1_c2_c3_si4_angle_degrees": 90, "energy_kj_per_mol": 9.9}
{"f1_c2_c3_si4_angle_degrees": 105, "energy_kj_per_mol": 14.4}
{"f1_c2_c3_si4_angle_degrees": 120, "energy_kj_per_mol": 15.3}
{"f1_c2_c3_si4_angle_degrees": 135, "energy_kj_per_mol": 11.5}
{"f1_c2_c3_si4_angle_degrees": 150, "energy_kj_per_mol": 5.9}
{"f1_c2_c3_si4_angle_degrees": 165, "energy_kj_per_mol": 1.6}
{"f1_c2_c3_si4_angle_degrees": 180, "energy_kj_per_mol": 0.0}
{"f1_c2_c3_si4_angle_degrees": 195, "energy_kj_per_mol": 1.6}
{"f1_c2_c3_si4_angle_degrees": 210, "energy_kj_per_mol": 5.9}
{"f1_c2_c3_si4_angle_degrees": 225, "energy_kj_per_mol": 11.5}
{"f1_c2_c3_si4_angle_degrees": 240, "energy_kj_per_mol": 15.3}
{"f1_c2_c3_si4_angle_degrees": 255, "energy_kj_per_mol": 14.4}
{"f1_c2_c3_si4_angle_degrees": 270, "energy_kj_per_mol": 9.9}
{"f1_c2_c3_si4_angle_degrees": 285, "energy_kj_per_mol": 5.3}
{"f1_c2_c3_si4_angle_degrees": 300, "energy_kj_per_mol": 2.7}
{"f1_c2_c3_si4_angle_degrees": 315, "energy_kj_per_mol": 2.8}
{"f1_c2_c3_si4_angle_degrees": 330, "energy_kj_per_mol": 5.4}
{"f1_c2_c3_si4_angle_degrees": 345, "energy_kj_per_mol": 8.7}

C=C(F)[C@@H]1CO1:

{"c1_c2_c4_c5_angle_degrees": 0, "energy_kj_per_mol": 9.9}
{"c1_c2_c4_c5_angle_degrees": 15, "energy_kj_per_mol": 10.3}
{"c1_c2_c4_c5_angle_degrees": 30, "energy_kj_per_mol": 7.9}
{"c1_c2_c4_c5_angle_degrees": 45, "energy_kj_per_mol": 3.9}
{"c1_c2_c4_c5_angle_degrees": 60, "energy_kj_per_mol": 1.0}
{"c1_c2_c4_c5_angle_degrees": 75, "energy_kj_per_mol": 0.4}
{"c1_c2_c4_c5_angle_degrees": 90, "energy_kj_per_mol": 2.5}
{"c1_c2_c4_c5_angle_degrees": 105, "energy_kj_per_mol": 6.8}
{"c1_c2_c4_c5_angle_degrees": 120, "energy_kj_per_mol": 12.0}
{"c1_c2_c4_c5_angle_degrees": 135, "energy_kj_per_mol": 15.2}
{"c1_c2_c4_c5_angle_degrees": 150, "energy_kj_per_mol": 13.4}
{"c1_c2_c4_c5_angle_degrees": 165, "energy_kj_per_mol": 8.1}
{"c1_c2_c4_c5_angle_degrees": 180, "energy_kj_per_mol": 3.0}
{"c1_c2_c4_c5_angle_degrees": 195, "energy_kj_per_mol": 0.1}
{"c1_c2_c4_c5_angle_degrees": 210, "energy_kj_per_mol": 0.0}
{"c1_c2_c4_c5_angle_degrees": 225, "energy_kj_per_mol": 2.9}
{"c1_c2_c4_c5_angle_degrees": 240, "energy_kj_per_mol": 8.7}
{"c1_c2_c4_c5_angle_degrees": 255, "energy_kj_per_mol": 15.7}
{"c1_c2_c4_c5_angle_degrees": 270, "energy_kj_per_mol": 18.9}
{"c1_c2_c4_c5_angle_degrees": 285, "energy_kj_per_mol": 16.1}
{"c1_c2_c4_c5_angle_degrees": 300, "energy_kj_per_mol": 11.8}
{"c1_c2_c4_c5_angle_degrees": 315, "energy_kj_per_mol": 8.5}
{"c1_c2_c4_c5_angle_degrees": 330, "energy_kj_per_mol": 7.5}
{"c1_c2_c4_c5_angle_degrees": 345, "energy_kj_per_mol": 8.3}

CN(C)/C=C/Br:

{"c1_n2_c4_c5_angle_degrees": 0, "energy_kj_per_mol": 0.4}
{"c1_n2_c4_c5_angle_degrees": 15, "energy_kj_per_mol": 0.5}
{"c1_n2_c4_c5_angle_degrees": 30, "energy_kj_per_mol": 5.5}
{"c1_n2_c4_c5_angle_degrees": 45, "energy_kj_per_mol": 13.1}
{"c1_n2_c4_c5_angle_degrees": 60, "energy_kj_per_mol": 19.4}
{"c1_n2_c4_c5_angle_degrees": 75, "energy_kj_per_mol": 22.3}
{"c1_n2_c4_c5_angle_degrees": 90, "energy_kj_per_mol": 22.7}
{"c1_n2_c4_c5_angle_degrees": 105, "energy_kj_per_mol": 14.4}
{"c1_n2_c4_c5_angle_degrees": 120, "energy_kj_per_mol": 5.7}
{"c1_n2_c4_c5_angle_degrees": 135, "energy_kj_per_mol": 0.7}
{"c1_n2_c4_c5_angle_degrees": 150, "energy_kj_per_mol": 0.0}
{"c1_n2_c4_c5_angle_degrees": 165, "energy_kj_per_mol": 3.3}
{"c1_n2_c4_c5_angle_degrees": 180, "energy_kj_per_mol": 8.0}
{"c1_n2_c4_c5_angle_degrees": 195, "energy_kj_per_mol": 3.3}
{"c1_n2_c4_c5_angle_degrees": 210, "energy_kj_per_mol": 0.0}
{"c1_n2_c4_c5_angle_degrees": 225, "energy_kj_per_mol": 0.7}
{"c1_n2_c4_c5_angle_degrees": 240, "energy_kj_per_mol": 5.7}
{"c1_n2_c4_c5_angle_degrees": 255, "energy_kj_per_mol": 14.4}
{"c1_n2_c4_c5_angle_degrees": 270, "energy_kj_per_mol": 22.7}
{"c1_n2_c4_c5_angle_degrees": 285, "energy_kj_per_mol": 22.3}
{"c1_n2_c4_c5_angle_degrees": 300, "energy_kj_per_mol": 19.4}
{"c1_n2_c4_c5_angle_degrees": 315, "energy_kj_per_mol": 13.1}
{"c1_n2_c4_c5_angle_degrees": 330, "energy_kj_per_mol": 5.5}
{"c1_n2_c4_c5_angle_degrees": 345, "energy_kj_per_mol": 0.5}

N#C/C=C/c1ccncc1:

{"c3_c4_c5_c6_angle_degrees": 0, "energy_kj_per_mol": 0.0}
{"c3_c4_c5_c6_angle_degrees": 15, "energy_kj_per_mol": 0.2}
{"c3_c4_c5_c6_angle_degrees": 30, "energy_kj_per_mol": 1.4}
{"c3_c4_c5_c6_angle_degrees": 45, "energy_kj_per_mol": 4.4}
{"c3_c4_c5_c6_angle_degrees": 60, "energy_kj_per_mol": 9.1}
{"c3_c4_c5_c6_angle_degrees": 75, "energy_kj_per_mol": 13.6}
{"c3_c4_c5_c6_angle_degrees": 90, "energy_kj_per_mol": 15.5}
{"c3_c4_c5_c6_angle_degrees": 105, "energy_kj_per_mol": 13.6}
{"c3_c4_c5_c6_angle_degrees": 120, "energy_kj_per_mol": 9.0}
{"c3_c4_c5_c6_angle_degrees": 135, "energy_kj_per_mol": 4.3}
{"c3_c4_c5_c6_angle_degrees": 150, "energy_kj_per_mol": 1.4}
{"c3_c4_c5_c6_angle_degrees": 165, "energy_kj_per_mol": 0.2}
{"c3_c4_c5_c6_angle_degrees": 180, "energy_kj_per_mol": 0.0}
{"c3_c4_c5_c6_angle_degrees": 195, "energy_kj_per_mol": 0.2}
{"c3_c4_c5_c6_angle_degrees": 210, "energy_kj_per_mol": 1.4}
{"c3_c4_c5_c6_angle_degrees": 225, "energy_kj_per_mol": 4.3}
{"c3_c4_c5_c6_angle_degrees": 240, "energy_kj_per_mol": 9.0}
{"c3_c4_c5_c6_angle_degrees": 255, "energy_kj_per_mol": 13.6}
{"c3_c4_c5_c6_angle_degrees": 270, "energy_kj_per_mol": 15.5}
{"c3_c4_c5_c6_angle_degrees": 285, "energy_kj_per_mol": 13.6}
{"c3_c4_c5_c6_angle_degrees": 300, "energy_kj_per_mol": 9.1}
{"c3_c4_c5_c6_angle_degrees": 315, "energy_kj_per_mol": 4.4}
{"c3_c4_c5_c6_angle_degrees": 330, "energy_kj_per_mol": 1.4}
{"c3_c4_c5_c6_angle_degrees": 345, "energy_kj_per_mol": 0.2}

C[SiH2]C(C)C:

{"c1_si2_c3_c4_angle_degrees": 0, "energy_kj_per_mol": 9.3}
{"c1_si2_c3_c4_angle_degrees": 15, "energy_kj_per_mol": 7.1}
{"c1_si2_c3_c4_angle_degrees": 30, "energy_kj_per_mol": 3.5}
{"c1_si2_c3_c4_angle_degrees": 45, "energy_kj_per_mol": 0.8}
{"c1_si2_c3_c4_angle_degrees": 60, "energy_kj_per_mol": 0.1}
{"c1_si2_c3_c4_angle_degrees": 75, "energy_kj_per_mol": 1.1}
{"c1_si2_c3_c4_angle_degrees": 90, "energy_kj_per_mol": 3.8}
{"c1_si2_c3_c4_angle_degrees": 105, "energy_kj_per_mol": 7.3}
{"c1_si2_c3_c4_angle_degrees": 120, "energy_kj_per_mol": 8.5}
{"c1_si2_c3_c4_angle_degrees": 135, "energy_kj_per_mol": 6.7}
{"c1_si2_c3_c4_angle_degrees": 150, "energy_kj_per_mol": 3.6}
{"c1_si2_c3_c4_angle_degrees": 165, "energy_kj_per_mol": 0.9}
{"c1_si2_c3_c4_angle_degrees": 180, "energy_kj_per_mol": 0.0}
{"c1_si2_c3_c4_angle_degrees": 195, "energy_kj_per_mol": 0.9}
{"c1_si2_c3_c4_angle_degrees": 210, "energy_kj_per_mol": 3.6}
{"c1_si2_c3_c4_angle_degrees": 225, "energy_kj_per_mol": 6.7}
{"c1_si2_c3_c4_angle_degrees": 240, "energy_kj_per_mol": 8.5}
{"c1_si2_c3_c4_angle_degrees": 255, "energy_kj_per_mol": 7.3}
{"c1_si2_c3_c4_angle_degrees": 270, "energy_kj_per_mol": 3.8}
{"c1_si2_c3_c4_angle_degrees": 285, "energy_kj_per_mol": 1.1}
{"c1_si2_c3_c4_angle_degrees": 300, "energy_kj_per_mol": 0.1}
{"c1_si2_c3_c4_angle_degrees": 315, "energy_kj_per_mol": 0.8}
{"c1_si2_c3_c4_angle_degrees": 330, "energy_kj_per_mol": 3.5}
{"c1_si2_c3_c4_angle_degrees": 345, "energy_kj_per_mol": 7.1}